## Conformers (computed, isolated molecules, atoms numbered as in the SMILES, hydrogens last, machine-learned potential, ±0.1 kcal/mol)

### NN[C@]1(Br)C[C@H]2[C@H](F)CC[C@@]21F

| conformer | shape | ΔE (kcal/mol) |
| --- | --- | --- |
| 1 | H13-N1-N2-C3 -80°; N1-N2-C3-Br4 -54° | 0.00 |
| 2 | H13-N1-N2-C3 82°; N1-N2-C3-Br4 60° | 0.51 |
| 3 | H13-N1-N2-C3 161°; N1-N2-C3-Br4 66° | 0.98 |
| 4 | H13-N1-N2-C3 87°; N1-N2-C3-Br4 -70° | 5.57 |

### C#CCCOCOCCC

| conformer | shape | ΔE (kcal/mol) |
| --- | --- | --- |
| 1 | C2-C3-C4-O5 -67°; C3-C4-O5-C6 167°; C4-O5-C6-O7 -65°; O5-C6-O7-C8 -65°; C6-O7-C8-C9 175° | 0.00 |
| 2 | C2-C3-C4-O5 175°; C3-C4-O5-C6 92°; C4-O5-C6-O7 -70°; O5-C6-O7-C8 -69°; C6-O7-C8-C9 -178° | 0.50 |
| 3 | C2-C3-C4-O5 -67°; C3-C4-O5-C6 175°; C4-O5-C6-O7 65°; O5-C6-O7-C8 68°; C6-O7-C8-C9 -175° | 0.66 |
| 4 | C2-C3-C4-O5 67°; C3-C4-O5-C6 -107°; C4-O5-C6-O7 -69°; O5-C6-O7-C8 -66°; C6-O7-C8-C9 -177° | 1.49 |
| 5 | C2-C3-C4-O5 67°; C3-C4-O5-C6 -172°; C4-O5-C6-O7 64°; O5-C6-O7-C8 65°; C6-O7-C8-C9 80° | 1.52 |